Conformers, computed (isolated molecules, atoms numbered as in the SMILES, hydrogens last, machine-learned potential, ±0.004 eV)

N[C@@H]1CCC=C[C@@H]1CO

conformer: shape, ΔE (eV)
1: H10-N1-C2-C3 -50°; C6-C7-C8-O9 168°; C7-C8-O9-H22 57°; hydrogen bond O9-H···N1 2.00 Å, 0.000
2: H10-N1-C2-C3 33°; C6-C7-C8-O9 157°; C7-C8-O9-H22 44°; hydrogen bond O9-H···N1 2.02 Å, 0.062
3: H10-N1-C2-C3 51°; C6-C7-C8-O9 -65°; C7-C8-O9-H22 54°, 0.099
4: H10-N1-C2-C3 -168°; C6-C7-C8-O9 -176°; C7-C8-O9-H22 -63°, 0.121
5: H10-N1-C2-C3 62°; C6-C7-C8-O9 68°; C7-C8-O9-H22 -173°, 0.137

N[C@@H]1CCC=C[C@H]1CO

1: H10-N1-C2-C3 -61°; C6-C7-C8-O9 -170°; C7-C8-O9-H22 -43°; hydrogen bond O9-H···N1 1.97 Å, 0.000
2: H10-N1-C2-C3 -176°; C6-C7-C8-O9 -174°; C7-C8-O9-H22 60°; hydrogen bond N1-H···O9 2.21 Å, 0.118
3: H10-N1-C2-C3 -66°; C6-C7-C8-O9 61°; C7-C8-O9-H22 -54°, 0.124
4: H10-N1-C2-C3 -64°; C6-C7-C8-O9 -174°; C7-C8-O9-H22 178°; hydrogen bond N1-H···O9 2.14 Å, 0.141
5: H10-N1-C2-C3 -63°; C6-C7-C8-O9 -62°; C7-C8-O9-H22 -74°, 0.160

C=C[C@@H](CF)N=C=O

1: C1-C2-C3-C4 -119°; C2-C3-C4-F5 -176°; C2-C3-N6-C7 180°, 0.000
2: C1-C2-C3-C4 105°; C2-C3-C4-F5 180°; C2-C3-N6-C7 -179°, 0.031
3: C1-C2-C3-C4 -124°; C2-C3-C4-F5 -60°; C2-C3-N6-C7 -59°, 0.039
4: C1-C2-C3-C4 -121°; C2-C3-C4-F5 -60°; C2-C3-N6-C7 114°, 0.053
5: C1-C2-C3-C4 13°; C2-C3-C4-F5 -179°; C2-C3-N6-C7 180°, 0.090

CC(=O)CC(=N)C(=O)O

1: C1-C2-C4-C5 137°; C2-C4-C5-N6 114°; C4-C5-C7-O8 -1°; C5-C7-O9-H16 -1°; hydrogen bond O9-H···N6 2.00 Å, 0.000
2: C1-C2-C4-C5 173°; C2-C4-C5-N6 113°; C4-C5-C7-O8 -13°; C5-C7-O9-H16 179°, 0.058
3: C1-C2-C4-C5 177°; C2-C4-C5-N6 114°; C4-C5-C7-O8 170°; C5-C7-O9-H16 179°, 0.058
4: C1-C2-C4-C5 -36°; C2-C4-C5-N6 110°; C4-C5-C7-O8 -179°; C5-C7-O9-H16 179°, 0.118